Conformers of O=C(Cc1c[nH]c2nncnc12)[C@]12CCC[C@@H]1[C@H]1CCCC[C@@H]1N2 (computed, isolated molecules, atoms numbered as in the SMILES, hydrogens last, ±0.1 kcal/mol)

| conformer | shape | relative energy (kcal/mol) |
| --- | --- | --- |
| 1 | O1-C2-C3-C4 -64°; C2-C3-C4-C5 44°; O1-C2-C13-C14 -142°; C17 on C18 equatorial; N24 on C23 equatorial | 0.00 |
| 2 | O1-C2-C3-C4 61°; C2-C3-C4-C5 -45°; O1-C2-C13-C14 13°; C17 on C18 equatorial; N24 on C23 equatorial | 0.38 |
| 3 | O1-C2-C3-C4 24°; C2-C3-C4-C5 -118°; O1-C2-C13-C14 100°; C17 on C18 equatorial; N24 on C23 equatorial | 0.53 |
| 4 | O1-C2-C3-C4 -34°; C2-C3-C4-C5 116°; O1-C2-C13-C14 -147°; C17 on C18 equatorial; N24 on C23 equatorial | 0.98 |
| 5 | O1-C2-C3-C4 38°; C2-C3-C4-C5 -102°; O1-C2-C13-C14 -138°; C17 on C18 equatorial; N24 on C23 equatorial | 1.36 |